Calculated positions (Å), relaxed positions (Å), forces (kJ/mol/Å, ±0.9) and work on the way back, half of force times distance (kJ/mol), distorted molecules. Atoms in the order of the SMILES, hydrogens last

COc1ccc(/C(C)=C\[N+](=O)[O-])cc1

{"atoms": ["C", "O", "C", "C", "C", "C", "C", "C", "C", "N", "O", "O", "C", "C", "H", "H", "H", "H", "H", "H", "H", "H", "H", "H", "H"],
 "positions": [[-3.333, 2.19, 1.598], [-3.15, 0.826, 1.259], [-1.947, 0.411, 0.848], [-0.844, 1.256, 0.633], [0.385, 0.792, 0.181], [0.511, -0.56, -0.16], [1.81, -1.045, -0.595], [2.392, -2.259, 0.105], [2.545, -0.565, -1.596], [2.09, 0.56, -2.495], [0.94, 0.688, -2.737], [3.033, 1.234, -2.952], [-0.607, -1.392, 0.083], [-1.811, -0.952, 0.475], [-2.697, 2.502, 2.412], [-3.198, 2.797, 0.696], [-4.356, 2.297, 1.884], [-0.93, 2.308, 0.927], [1.202, 1.466, 0.1], [3.356, -2.577, -0.28], [2.51, -1.979, 1.162], [1.691, -3.06, 0.065], [3.531, -0.849, -1.899], [-0.48, -2.459, -0.237], [-2.689, -1.545, 0.598]],
 "relaxed_positions": [[-3.337, 2.165, 1.568], [-3.158, 0.795, 1.26], [-1.935, 0.421, 0.808], [-0.852, 1.284, 0.665], [0.357, 0.791, 0.185], [0.509, -0.549, -0.152], [1.807, -1.07, -0.627], [2.376, -2.241, 0.123], [2.535, -0.553, -1.622], [2.122, 0.548, -2.477], [0.937, 0.723, -2.713], [3.037, 1.227, -2.934], [-0.582, -1.407, 0.021], [-1.793, -0.93, 0.484], [-2.668, 2.479, 2.371], [-3.17, 2.791, 0.69], [-4.365, 2.265, 1.896], [-0.932, 2.33, 0.916], [1.193, 1.469, 0.074], [3.332, -2.556, -0.286], [2.5, -1.984, 1.175], [1.686, -3.083, 0.079], [3.531, -0.881, -1.871], [-0.492, -2.453, -0.234], [-2.645, -1.583, 0.602]],
 "forces": [[14.8, -6.3, -95.3], [-54.7, -23.2, 48.2], [127.7, -6.6, -120.7], [-59.5, 79.4, 95.9], [-101.5, -106.8, -12.5], [-52.9, 99.2, 95.7], [76.3, -138.5, -54.2], [10.7, 116.9, 77.8], [-67.4, 138.8, -82.0], [315.6, -92.4, 90.0], [-209.6, 52.5, -60.4], [-81.8, -25.8, 20.8], [224.5, -214.5, -185.6], [-130.2, 196.0, 130.1], [32.4, 9.8, 13.1], [26.7, 11.8, 26.5], [-57.0, -12.8, 28.9], [6.6, -39.5, -21.5], [50.8, 38.1, -14.2], [-4.4, 6.4, -17.2], [3.1, -28.0, -17.0], [-43.6, -66.1, -4.4], [24.4, -24.3, 16.0], [-29.9, 97.3, 48.7], [-21.0, -61.3, -6.2]],
 "work": [[1.5], [0.6], [3.1], [2.9], [1.4], [1.0], [2.5], [1.7], [2.2], [6.4], [0.5], [0.1], [10.2], [1.6], [0.1], [0.3], [0.6], [-0.3], [0.0], [0.2], [-0.1], [0.8], [0.6], [0.5], [0.7]]}

Sum of the work: 39.2 kJ/mol. Energy above the relaxed shape: 39.3 kJ/mol

COC/C(=C\c1ccc(N)cc1)C1CC1

{"atoms": ["C", "O", "C", "C", "C", "C", "C", "C", "C", "N", "C", "C", "C", "C", "C", "H", "H", "H", "H", "H", "H", "H", "H", "H", "H", "H", "H", "H", "H", "H", "H", "H"],
 "positions": [[0.201, -1.446, -3.142], [0.304, -0.301, -2.328], [-0.881, -0.112, -1.568], [-0.757, 1.129, -0.735], [-0.361, 1.11, 0.549], [0.087, -0.047, 1.334], [0.838, -1.098, 0.794], [1.232, -2.173, 1.579], [0.895, -2.233, 2.932], [1.342, -3.287, 3.731], [0.224, -1.17, 3.276], [-0.213, -0.101, 2.699], [-1.132, 2.388, -1.428], [-0.561, 3.717, -1.037], [-0.123, 3.068, -2.321], [1.13, -1.537, -3.697], [0.05, -2.348, -2.539], [-0.633, -1.357, -3.845], [-1.061, -0.99, -0.937], [-1.732, -0.007, -2.254], [-0.393, 2.049, 1.09], [1.14, -1.056, -0.243], [1.824, -2.968, 1.142], [1.511, -4.143, 3.229], [0.78, -3.45, 4.55], [-0.077, -1.191, 4.539], [-0.771, 0.711, 3.149], [-2.15, 2.404, -1.804], [0.153, 3.744, -0.228], [-1.209, 4.578, -1.098], [-0.469, 3.487, -3.253], [0.865, 2.634, -2.345]],
 "relaxed_positions": [[0.201, -1.446, -3.142], [0.304, -0.301, -2.328], [-0.881, -0.112, -1.568], [-0.757, 1.129, -0.735], [-0.361, 1.11, 0.549], [0.087, -0.047, 1.334], [0.838, -1.098, 0.794], [1.232, -2.173, 1.579], [0.895, -2.233, 2.932], [1.342, -3.287, 3.731], [0.173, -1.175, 3.486], [-0.213, -0.101, 2.699], [-1.132, 2.388, -1.428], [-0.561, 3.717, -1.037], [-0.123, 3.068, -2.321], [1.13, -1.537, -3.697], [0.05, -2.348, -2.539], [-0.633, -1.357, -3.845], [-1.061, -0.99, -0.937], [-1.732, -0.007, -2.254], [-0.393, 2.049, 1.09], [1.14, -1.056, -0.243], [1.824, -2.968, 1.142], [1.511, -4.143, 3.229], [0.78, -3.45, 4.55], [-0.077, -1.191, 4.539], [-0.771, 0.711, 3.149], [-2.15, 2.404, -1.804], [0.153, 3.744, -0.228], [-1.209, 4.578, -1.098], [-0.469, 3.487, -3.253], [0.865, 2.634, -2.345]],
 "forces": [[-2.5, -1.1, 0.9], [0.5, 1.3, 0.6], [-1.2, -3.2, -0.5], [-0.4, 1.6, -2.4], [4.3, -6.6, -10.2], [-17.6, 65.9, -66.4], [-0.2, 0.6, -6.3], [45.5, -56.0, -54.0], [231.3, -282.0, -307.4], [-24.2, 36.1, 27.9], [-240.8, -68.8, 1099.3], [-80.9, 323.8, -376.1], [-5.9, -0.4, -1.9], [1.3, 2.5, 2.7], [4.3, -1.4, 0.1], [1.1, 0.2, -0.7], [0.2, 0.4, 0.0], [0.2, 0.2, -0.4], [0.3, 1.8, -1.2], [1.3, 0.2, 1.2], [0.1, 1.7, 1.4], [-0.2, 0.5, 0.8], [4.0, 0.5, -12.5], [-4.5, 8.6, -5.7], [-2.5, 4.6, 4.3], [77.4, -1.1, -315.8], [10.1, -30.1, 23.3], [2.3, 0.0, 0.8], [-0.5, -0.3, -0.9], [-0.2, 0.2, -0.3], [-0.4, -0.3, 0.1], [-2.1, 0.7, -0.5]],
 "work": [[0.0], [0.0], [0.0], [0.0], [0.0], [0.0], [0.0], [0.0], [0.0], [0.0], [121.7], [0.0], [0.0], [0.0], [0.0], [0.0], [0.0], [0.0], [0.0], [0.0], [0.0], [0.0], [0.0], [0.0], [0.0], [0.0], [0.0], [0.0], [0.0], [0.0], [0.0], [0.0]]}

Sum of the work: 121.7 kJ/mol. Energy above the relaxed shape: 134.1 kJ/mol